## Calculated conformers (gas phase, atoms numbered as in the SMILES, hydrogens last, from a machine-learned potential, ±0.4 kJ/mol)

### N[C@H](/C=N/O)[C@H]1CC[C@@H]([N+](=O)[O-])[C@H]2CC[C@@H]12

conformer	shape	ΔE (kJ/mol)
1	H17-N1-C2-C3 -175°; N1-C2-C3-N4 121°; C3-N4-O5-H21 179°; N1-C2-C6-C7 175°; C8-C9-N10-O11 -159°	0.0
2	H17-N1-C2-C3 -65°; N1-C2-C3-N4 -6°; C3-N4-O5-H21 -179°; N1-C2-C6-C7 -67°; C8-C9-N10-O11 25°	0.1
3	H17-N1-C2-C3 -61°; N1-C2-C3-N4 -9°; C3-N4-O5-H21 -178°; N1-C2-C6-C7 177°; C8-C9-N10-O11 -158°	1.9
4	H17-N1-C2-C3 -140°; N1-C2-C3-N4 8°; C3-N4-O5-H21 179°; N1-C2-C6-C7 -65°; C8-C9-N10-O11 -160°	5.5
5	H17-N1-C2-C3 -68°; N1-C2-C3-N4 -6°; C3-N4-O5-H21 -179°; N1-C2-C6-C7 -59°; C8-C9-N10-O11 38°	6.1

### O=C1C[C@H](C(F)(F)F)CCN1

conformer	shape	ΔE (kJ/mol)
1	C3-C4-C5-F6 177°	0.0
2	C3-C4-C5-F6 -173°	5.3
3	C3-C4-C5-F6 54°	9.9
4	C3-C4-C5-F6 -60°	13.5